Electron affinities of radicals (calculated, isolated molecules, 298.15 K, ±0.5 kcal/mol)

radical,anion,electron affinity (kcal/mol)
C=Cc1nc(C[O])cs1,C=Cc1nc(C[O-])cs1,51.8
C=Cc1nc([O])cs1,C=Cc1nc([O-])cs1,52.7
[CH2]C(=O)c1csc(C)n1,[CH2-]C(=O)c1csc(C)n1,46.6
[CH2]C(=O)c1csc(F)n1,[CH2-]C(=O)c1csc(F)n1,51.8
[CH2]C(=O)c1csc(N)n1,[CH2-]C(=O)c1csc(N)n1,45.7
CC(=O)c1csc([NH])n1,CC(=O)c1csc([NH-])n1,56.6
[CH2]C(=O)c1csc(O)n1,[CH2-]C(=O)c1csc(O)n1,48.8
CC(=O)c1csc([O])n1,CC(=O)c1csc([O-])n1,70.7
[CH2]C(=O)c1cscn1,[CH2-]C(=O)c1cscn1,47.9
[CH2]C(=O)c1nc(F)cs1,[CH2-]C(=O)c1nc(F)cs1,58.1
[CH2]C(=O)c1nc(N)cs1,[CH2-]C(=O)c1nc(N)cs1,52.0
CC(=O)c1nc([NH])cs1,CC(=O)c1nc([NH-])cs1,45.5